Computed proton affinities (isolated molecules, 298.15 K, from a machine-learned potential, ±0.5 kcal/mol):

**C#CCCN(C)C=O**

ion formed: atom | proton affinity (kcal/mol)
C#CCCN(C)C=[OH+]: O | 214.0

**C#CCCN(C=O)Cc1ccco1**

C#CCCN(C=[OH+])Cc1ccco1: O | 216.4

**C#CCN(C=O)CC(=O)O**

C#CCN(C=[OH+])CC(=O)O: O | 207.2

**C=C(C)CN(C=O)CN**

C=C(C)CN(C=O)C[NH3+]: N | 220.9
C=C(C)CN(C=[OH+])CN: O | 220.1

**C=C(C)CN(C=O)CP(C)C**

C=C(C)CN(C=O)C[PH+](C)C: P | 231.5
C=C(C)CN(C=[OH+])CP(C)C: O | 218.7

**C=CCCN(C)C=O**

C=CCCN(C)C=[OH+]: O | 215.5

**C=CCCN(C=O)CCC**

C=CCCN(C=[OH+])CCC: O | 218.0

**C=CCN(C)C=O**

C=CCN(C)C=[OH+]: O | 213.3